Computed conformers (gas phase, atoms numbered as in the SMILES, hydrogens last, ±0.4 kJ/mol)

CC(=O)N[C@@H](COC(C)=O)C(=O)O:

conformer: shape | ΔE (kJ/mol)
- 1: C1-C2-N4-C5 176°; C2-N4-C5-C6 94°; N4-C5-C6-O7 -57°; C5-C6-O7-C8 -77°; C6-O7-C8-C9 173° | 0.00
- 2: C1-C2-N4-C5 175°; C2-N4-C5-C6 81°; N4-C5-C6-O7 67°; C5-C6-O7-C8 177°; C6-O7-C8-C9 178° | 1.67
- 3: C1-C2-N4-C5 178°; C2-N4-C5-C6 80°; N4-C5-C6-O7 -173°; C5-C6-O7-C8 -95°; C6-O7-C8-C9 178° | 4.18
- 4: C1-C2-N4-C5 169°; C2-N4-C5-C6 169°; N4-C5-C6-O7 55°; C5-C6-O7-C8 96°; C6-O7-C8-C9 -174° | 4.41
- 5: C1-C2-N4-C5 171°; C2-N4-C5-C6 151°; N4-C5-C6-O7 60°; C5-C6-O7-C8 -180°; C6-O7-C8-C9 -179° | 9.22

CN(C)[C@@H]1CCC[C@@H]1C1CC1:

- 1: C1-N2-C4-C5 -58°; C7-C8-C9-C10 56° | 0.00
- 2: C1-N2-C4-C5 -174°; C7-C8-C9-C10 139° | 3.15
- 3: C1-N2-C4-C5 -156°; C7-C8-C9-C10 154° | 7.27
- 4: C1-N2-C4-C5 -54°; C7-C8-C9-C10 -168° | 9.47
- 5: C1-N2-C4-C5 38°; C7-C8-C9-C10 155° | 12.44

CCO[C@@]12CCC[C@@H]1O[C@@H](S(C)(=O)=O)CC2:

- 1: C1-C2-O3-C4 -165°; C2-O3-C4-C5 64°; O9-C10-S11-C12 -55° | 0.00
- 2: C1-C2-O3-C4 -161°; C2-O3-C4-C5 74°; O9-C10-S11-C12 -54° | 1.48
- 3: C1-C2-O3-C4 175°; C2-O3-C4-C5 -68°; O9-C10-S11-C12 -54° | 1.78
- 4: C1-C2-O3-C4 -172°; C2-O3-C4-C5 67°; O9-C10-S11-C12 -48°; O3 on C4 axial; C5 on C4 equatorial; C7 on C8 axial; S11 on C10 equatorial | 11.65
- 5: C1-C2-O3-C4 161°; C2-O3-C4-C5 -178°; O9-C10-S11-C12 -50° | 11.73

CCO[C@@]12CCC[C@@H]1O[C@H](S(C)(=O)=O)CC2:

- 1: C1-C2-O3-C4 -176°; C2-O3-C4-C5 71°; O9-C10-S11-C12 52°; O3 on C4 equatorial; C5 on C4 axial; C7 on C8 equatorial; S11 on C10 equatorial | 0.00
- 2: C1-C2-O3-C4 -173°; C2-O3-C4-C5 73°; O9-C10-S11-C12 -49°; O3 on C4 equatorial; C5 on C4 axial; C7 on C8 equatorial; S11 on C10 equatorial | 4.49
- 3: C1-C2-O3-C4 165°; C2-O3-C4-C5 177°; O9-C10-S11-C12 51°; O3 on C4 equatorial; C5 on C4 axial; C7 on C8 equatorial; S11 on C10 equatorial | 5.76
- 4: C1-C2-O3-C4 163°; C2-O3-C4-C5 53°; O9-C10-S11-C12 48° | 5.80

CCO[C@@]12CCC[C@H]1O[C@@H](S(C)(=O)=O)CC2:

- 1: C1-C2-O3-C4 -165°; C2-O3-C4-C5 80°; O9-C10-S11-C12 -49°; O3 on C4 axial; C5 on C4 equatorial; C7 on C8 equatorial; S11 on C10 equatorial | 0.00
- 2: C1-C2-O3-C4 -174°; C2-O3-C4-C5 77°; O9-C10-S11-C12 -49°; O3 on C4 axial; C5 on C4 equatorial; C7 on C8 equatorial; S11 on C10 equatorial | 0.13
- 3: C1-C2-O3-C4 -167°; C2-O3-C4-C5 78°; O9-C10-S11-C12 51°; O3 on C4 axial; C5 on C4 equatorial; C7 on C8 equatorial; S11 on C10 equatorial | 0.56
- 4: C1-C2-O3-C4 170°; C2-O3-C4-C5 62°; O9-C10-S11-C12 51°; O3 on C4 axial; C5 on C4 equatorial; C7 on C8 equatorial; S11 on C10 equatorial | 1.31
- 5: C1-C2-O3-C4 -66°; C2-O3-C4-C5 93°; O9-C10-S11-C12 -48°; O3 on C4 axial; C5 on C4 equatorial; C7 on C8 equatorial; S11 on C10 equatorial | 11.44

CCO[C@@]12CCC[C@H]1O[C@H](S(C)(=O)=O)CC2:

- 1: C1-C2-O3-C4 -168°; C2-O3-C4-C5 77°; O9-C10-S11-C12 50°; O3 on C4 axial; C5 on C4 equatorial; C7 on C8 equatorial; S11 on C10 axial | 0.00
- 2: C1-C2-O3-C4 168°; C2-O3-C4-C5 61°; O9-C10-S11-C12 51°; O3 on C4 axial; C5 on C4 equatorial; C7 on C8 equatorial; S11 on C10 axial | 1.01
- 3: C1-C2-O3-C4 -67°; C2-O3-C4-C5 90°; O9-C10-S11-C12 49°; O3 on C4 axial; C5 on C4 equatorial; C7 on C8 equatorial; S11 on C10 axial | 12.15
- 4: C1-C2-O3-C4 163°; C2-O3-C4-C5 -55°; O9-C10-S11-C12 50° | 15.63
- 5: C1-C2-O3-C4 165°; C2-O3-C4-C5 56°; O9-C10-S11-C12 49° | 17.78